## Conformers (calculated, gas phase, atoms numbered as in the SMILES, hydrogens last, ±0.1 kcal/mol)

### FC(F)(F)O[C@@H]1[C@H](COC2CCCCCC2)CC[C@@H]1S

conformer: shape, ΔE (kcal/mol)
1: F1-C2-O5-C6 66°; C2-O5-C6-C7 -150°; C6-C7-C8-O9 -68°; C7-C8-O9-C10 171°; C8-O9-C10-C11 159°, 0.00
2: F1-C2-O5-C6 174°; C2-O5-C6-C7 -113°; C6-C7-C8-O9 -71°; C7-C8-O9-C10 172°; C8-O9-C10-C11 65°, 0.12
3: F1-C2-O5-C6 -66°; C2-O5-C6-C7 -113°; C6-C7-C8-O9 -71°; C7-C8-O9-C10 179°; C8-O9-C10-C11 81°, 0.58
4: F1-C2-O5-C6 -61°; C2-O5-C6-C7 -120°; C6-C7-C8-O9 -75°; C7-C8-O9-C10 -174°; C8-O9-C10-C11 153°, 0.99
5: F1-C2-O5-C6 58°; C2-O5-C6-C7 -118°; C6-C7-C8-O9 -179°; C7-C8-O9-C10 -87°; C8-O9-C10-C11 -85°, 1.00

### FC(F)(F)O[C@@H]1[C@H](COC2CCCCCC2)CC[C@H]1S

1: F1-C2-O5-C6 67°; C2-O5-C6-C7 -145°; C6-C7-C8-O9 174°; C7-C8-O9-C10 -172°; C8-O9-C10-C11 -64°, 0.00
2: F1-C2-O5-C6 -56°; C2-O5-C6-C7 -148°; C6-C7-C8-O9 60°; C7-C8-O9-C10 -173°; C8-O9-C10-C11 -78°, 0.07
3: F1-C2-O5-C6 -62°; C2-O5-C6-C7 -88°; C6-C7-C8-O9 179°; C7-C8-O9-C10 -175°; C8-O9-C10-C11 -68°, 1.60
4: F1-C2-O5-C6 54°; C2-O5-C6-C7 -119°; C6-C7-C8-O9 -70°; C7-C8-O9-C10 -178°; C8-O9-C10-C11 -150°, 2.09
5: F1-C2-O5-C6 178°; C2-O5-C6-C7 -119°; C6-C7-C8-O9 -73°; C7-C8-O9-C10 167°; C8-O9-C10-C11 74°, 2.19